## Computed bonds broken and formed (gas phase, 298.15 K, bond dissociation enthalpies in kJ/mol, ±2 kJ/mol)

CC(=O)Nc1cc(Br)no1 + C (methane) → CC(=O)Nc1cc(C)no1 + Br (hydrogen bromide)
Broken: C-Br in CC(=O)Nc1cc(Br)no1 346.5, C-H in C (methane) 438.0
Formed: C-C in CC(=O)Nc1cc(C)no1 459.2, Br-H in Br (hydrogen bromide) 364.7
ΔH = 784.5 - 823.9 = -39.4 kJ/mol